# Vibrations, calculated (isolated molecules, harmonic)

## C=Cc1cccc(OCOC)c1, C10H12O2

Harmonic vibrations (cm^-1): 38, 48, 65, 114, 160, 177, 211, 232, 294, 355, 432, 453, 454, 526, 552, 559, 652, 675, 725, 730, 807, 886, 905, 923, 925, 957, 987, 1014, 1016, 1060, 1078, 1104, 1120, 1176, 1187, 1189, 1199, 1242, 1282, 1306, 1336, 1348, 1358, 1437, 1462, 1477, 1488, 1499, 1516, 1522, 1526, 1634, 1650, 1682, 3016, 3042, 3095, 3110, 3152, 3157, 3160, 3182, 3198, 3213, 3228, 3245
Zero-point energy: 5.427 eV
Entropy at 298.15 K (vibrations below 60 cm^-1 counted as 60): 448.7 J/(mol K)
Rotational constants (GHz): 1.317, 0.671, 0.478

## C=Cc1cccc(OC[N+](=O)[O-])c1, C9H9NO3

Harmonic vibrations (cm^-1): 30, 38, 53, 73, 170, 184, 217, 312, 325, 383, 429, 454, 522, 540, 556, 575, 599, 670, 719, 726, 739, 806, 870, 903, 910, 923, 931, 990, 1014, 1016, 1070, 1102, 1120, 1153, 1182, 1217, 1277, 1298, 1314, 1340, 1359, 1380, 1405, 1462, 1481, 1500, 1529, 1636, 1638, 1653, 1683, 3093, 3154, 3162, 3172, 3185, 3201, 3206, 3217, 3246
Zero-point energy: 4.594 eV
Entropy at 298.15 K (vibrations below 60 cm^-1 counted as 60): 451.0 J/(mol K)
Rotational constants (GHz): 1.141, 0.618, 0.437

## C=Cc1cccc(OCc2ccccc2)c1, C15H14O

Harmonic vibrations (cm^-1): 26, 34, 34, 70, 135, 159, 207, 216, 267, 309, 344, 408, 430, 454, 462, 501, 534, 545, 568, 626, 640, 674, 708, 722, 728, 749, 804, 818, 862, 869, 903, 916, 925, 932, 986, 991, 1008, 1013, 1016, 1018, 1040, 1049, 1068, 1087, 1101, 1109, 1173, 1178, 1194, 1196, 1231, 1274, 1298, 1309, 1327, 1339, 1354, 1360, 1403, 1460, 1479, 1489, 1507, 1525, 1533, 1632, 1636, 1649, 1656, 1681, 3029, 3097, 3148, 3156, 3164, 3181, 3183, 3192, 3196, 3200, 3209, 3210, 3226, 3241
Zero-point energy: 6.719 eV
Entropy at 298.15 K (vibrations below 60 cm^-1 counted as 60): 486.2 J/(mol K)
Rotational constants (GHz): 0.811, 0.385, 0.309

## CC(=O)COc1cccc(Br)c1, C9H9BrO2

Harmonic vibrations (cm^-1): 30, 51, 75, 138, 156, 170, 202, 282, 292, 320, 400, 444, 452, 512, 550, 579, 610, 678, 696, 781, 782, 847, 883, 890, 897, 986, 1009, 1011, 1090, 1098, 1105, 1124, 1191, 1235, 1271, 1279, 1321, 1339, 1378, 1400, 1467, 1469, 1478, 1487, 1511, 1625, 1640, 1780, 3048, 3059, 3116, 3119, 3170, 3196, 3217, 3219, 3223
Zero-point energy: 4.363 eV
Entropy at 298.15 K (vibrations below 60 cm^-1 counted as 60): 455.0 J/(mol K)
Rotational constants (GHz): 1.937, 0.269, 0.255

## CC(=O)COc1cccc(C#N)c1, C10H9NO2

Harmonic vibrations (cm^-1): 33, 52, 74, 130, 135, 146, 198, 274, 283, 362, 391, 444, 461, 481, 511, 542, 563, 618, 630, 698, 720, 783, 798, 886, 900, 910, 923, 994, 1010, 1014, 1097, 1103, 1124, 1171, 1197, 1248, 1279, 1288, 1325, 1350, 1380, 1400, 1467, 1476, 1479, 1489, 1522, 1627, 1657, 1780, 2283, 3047, 3061, 3117, 3119, 3170, 3199, 3215, 3216, 3222
Zero-point energy: 4.592 eV
Entropy at 298.15 K (vibrations below 60 cm^-1 counted as 60): 455.2 J/(mol K)
Rotational constants (GHz): 1.985, 0.407, 0.377

## CC(=O)COc1cccc(C(F)(F)F)c1, C10H9F3O2

Harmonic vibrations (cm^-1): 5, 30, 50, 74, 127, 141, 148, 199, 279, 285, 301, 335, 373, 426, 452, 467, 513, 533, 553, 581, 615, 656, 669, 713, 753, 783, 802, 875, 902, 904, 913, 994, 1010, 1014, 1090, 1098, 1105, 1127, 1181, 1195, 1213, 1233, 1274, 1282, 1327, 1348, 1359, 1383, 1400, 1468, 1479, 1488, 1492, 1532, 1640, 1669, 1780, 3048, 3060, 3117, 3119, 3170, 3198, 3214, 3215, 3225
Zero-point energy: 4.774 eV
Entropy at 298.15 K (vibrations below 60 cm^-1 counted as 60): 491.5 J/(mol K)
Rotational constants (GHz): 1.466, 0.276, 0.261